Heats of reaction (computed, isolated molecules, 298.15 K, ±0.03 eV):

reaction,ΔH (eV)
CC(C)C1CCCC(C#N)O1 + methane (C) ⇌ hydrogen cyanide (C#N) + CC1CCCC(C(C)C)O1,0.204
CC(C)C1CCCC(C#N)O1 + chlorine (ClCl) ⇌ CC(C)C1CCC(Cl)C(C#N)O1 + hydrogen chloride (Cl),-1.279
CC(C)C1CCCC(C#N)O1 + chlorine (ClCl) ⇌ CC(CCl)C1CCCC(C#N)O1 + hydrogen chloride (Cl),-1.239
CC(C)C1CCCC(C#N)O1 + water (O) ⇌ CC(C)C1CCCC(C(N)=O)O1,-0.960
CBCc1ccccc1 + methane (C) ⇌ CBC + toluene (Cc1ccccc1),0.066
CBCc1ccccc1 + chlorine (ClCl) ⇌ CBC(Cl)c1ccccc1 + hydrogen chloride (Cl),-1.272
OCc1cccnc1Cc1ccccc1 + chlorine (ClCl) ⇌ OCc1cccnc1C(Cl)c1ccccc1 + hydrogen chloride (Cl),-1.175
OCc1cccnc1Cc1ccccc1 + nitric acid (O[N+](=O)[O-]) ⇌ O=[N+]([O-])c1ccccc1Cc1ncccc1CO + water (O),-1.219
OCc1cccnc1Cc1ccccc1 + chlorine (ClCl) ⇌ OC(Cl)c1cccnc1Cc1ccccc1 + hydrogen chloride (Cl),-1.402
OCc1cccnc1Cc1ccccc1 + chlorine (ClCl) ⇌ OCc1cccnc1Cc1cccc(Cl)c1 + hydrogen chloride (Cl),-1.267
CC(C)(C)CC=CS + hydrogen bromide (Br) ⇌ CC(C)(C)CC(Br)CS,-0.627
CC(C)(C)CC=CS + chlorine (ClCl) ⇌ CC(C)(CCl)CC=CS + hydrogen chloride (Cl),-1.249
CC(C)(C)CC=CS + hydrogen chloride (Cl) ⇌ CC(C)(C)CC(Cl)CS,-0.545
CC(C)(C)CC=CS + chlorine (ClCl) ⇌ CC(C)(C)C(Cl)C=CS + hydrogen chloride (Cl),-1.282
CC(=O)CNC(=O)c1cccc(C)c1 + hydroxylamine (NO) ⇌ CC(CNC(=O)c1cccc(C)c1)=NO + water (O),-0.433
CC(=O)CNC(=O)c1cccc(C)c1 + methanol (CO) ⇌ COC(C)(O)CNC(=O)c1cccc(C)c1,-0.456
CC(=O)CNC(=O)c1cccc(C)c1 + nitric acid (O[N+](=O)[O-]) ⇌ CC(=O)CNC(=O)c1cc(C)cc([N+](=O)[O-])c1 + water (O),-1.312
CC(=O)CNC(=O)c1cccc(C)c1 + methane (C) ⇌ ethane (CC) + Cc1cccc(C(=O)NCC=O)c1,0.462
CS(=O)(=O)c1ccnc(C(=O)O)n1 + methylamine (CN) ⇌ CNC(=O)c1nccc(S(C)(=O)=O)n1 + water (O),-0.476
CS(=O)(=O)c1ccnc(C(=O)O)n1 + nitric acid (O[N+](=O)[O-]) ⇌ CS(=O)(=O)c1nc(C(=O)O)ncc1[N+](=O)[O-] + water (O),-0.694
CS(=O)(=O)c1ccnc(C(=O)O)n1 + methane (C) ⇌ Cc1nccc(S(C)(=O)=O)n1 + formic acid (O=CO),0.042
CS(=O)(=O)c1ccnc(C(=O)O)n1 + methanol (CO) ⇌ COC(=O)c1nccc(S(C)(=O)=O)n1 + water (O),-0.171